Tree of single atoms of H, O and Si, Si4H6O2, computed:

Start (Å):
H 0.04 0.04 0.03
H 0.05 1.35 -0.03
H 0.03 2.67 0.01
H -0.09 3.98 -0.01
H -0.02 5.46 0.00
H 0.00 6.82 -0.04
Si -2.87 2.94 0.03
Si -1.39 2.49 -0.04
Si 1.48 2.52 -0.01
Si 2.95 2.90 0.01
O -1.98 5.31 -0.03
O 1.87 5.22 0.04

Relaxed: Si3H2O, 2 H2 (hydrogen) and SiO
Energy released: 3528 kJ/mol, ±2%